Tautomeric equilibria (computed, gas phase, 298.15 K, ±1.5 to 4 kJ/mol)

tautomer A	tautomer B	ΔH (A to B) (kJ/mol)	ΔG (A to B) (kJ/mol)	B at equilibrium (%)
CSc1cc(S(N)(=O)=O)[nH]n1	CSc1cc(S(N)(=O)=O)n[nH]1	1.1	-0.1	51
CC(C=CO)CC#N	CC(CC#N)CC=O	-39.5	-38.3	>99
CC#CC(=O)C=C(O)c1ccc(F)cc1	CC#CC(=O)CC(=O)c1ccc(F)cc1	14.5	12.1	<1
CC#CC(O)=CC(=O)c1ccc(F)cc1	CC#CC(=O)CC(=O)c1ccc(F)cc1	16.0	13.6	<1
OB(O)NC(=S)N=c1cc[nH]cc1	OB(O)NC(=S)Nc1ccncc1	-40.3	-40.6	>99
OB(O)N=C(S)Nc1ccncc1	OB(O)NC(=S)Nc1ccncc1	-70.0	-66.4	>99
OB(O)N=C(S)N=c1cc[nH]cc1	OB(O)NC(=S)Nc1ccncc1	-127.9	-124.6	>99
OB(O)NC(S)=Nc1ccncc1	OB(O)NC(=S)Nc1ccncc1	-24.4	-21.5	>99
CSCC(=O)N(C)C=CO	CSCC(=O)N(C)CC=O	-16.8	-19.1	>99
CSC=C(O)N(C)CC=O	CSCC(=O)N(C)CC=O	-74.2	-75.1	>99
CSC=C(O)N(C)C=CO	CSCC(=O)N(C)CC=O	-99.3	-99.9	>99
C#CC=C1C=C(C=C(O)O)NN1	C#CCc1cc(CC(=O)O)n[nH]1	-169.1	-170.7	>99
C#CCC1=CC(=CC(=O)O)NN1	C#CCc1cc(CC(=O)O)n[nH]1	-74.3	-76.0	>99
C#CCc1cc(C=C(O)O)n[nH]1	C#CCc1cc(CC(=O)O)n[nH]1	-55.3	-56.3	>99
C#CCc1cc(C=C(O)O)[nH]n1	C#CCc1cc(CC(=O)O)n[nH]1	-83.9	-81.8	>99
O=CC1=CC2C=CC=C(S)C2=N1	O=Cc1cc2cccc(S)c2[nH]1	-178.5	-177.9	>99
OC=C1C=c2cccc(S)c2=N1	O=Cc1cc2cccc(S)c2[nH]1	-93.7	-95.6	>99
O=CC1=CC2CC=CC(=S)C2=N1	O=Cc1cc2cccc(S)c2[nH]1	-192.6	-192.3	>99
O=CC1=CC2C=CCC(=S)C2=N1	O=Cc1cc2cccc(S)c2[nH]1	-221.2	-219.6	>99
CC(=O)C1Sc2onc(N(O)CN=O)c2C1(C(F)(F)F)C(F)(F)F	CC(=O)C1Sc2onc(N(O)C=NO)c2C1(C(F)(F)F)C(F)(F)F	-60.1	-60.2	>99
CC(O)=C1Sc2onc(N(O)CN=O)c2C1(C(F)(F)F)C(F)(F)F	CC(=O)C1Sc2onc(N(O)C=NO)c2C1(C(F)(F)F)C(F)(F)F	-80.3	-77.5	>99
C=C(O)C1Sc2onc(N(O)CN=O)c2C1(C(F)(F)F)C(F)(F)F	CC(=O)C1Sc2onc(N(O)C=NO)c2C1(C(F)(F)F)C(F)(F)F	-104.7	-105.2	>99
C=C(O)C1Sc2onc(N(O)C=NO)c2C1(C(F)(F)F)C(F)(F)F	CC(=O)C1Sc2onc(N(O)C=NO)c2C1(C(F)(F)F)C(F)(F)F	-43.5	-44.5	>99
C=C(O)C=C(S)OC	COC(=S)CC(C)=O	-90.8	-92.8	>99
COC(=S)C=C(C)O	COC(=S)CC(C)=O	16.6	10.8	1
C=C(O)CC(=S)OC	COC(=S)CC(C)=O	-42.1	-47.0	>99
COC(S)=CC(C)=O	COC(=S)CC(C)=O	-22.8	-25.2	>99
CP(C)C=C(O)C=CO	CP(C)C=C(O)CC=O	-17.3	-20.1	>99
CP(C)CC(=O)CC=O	CP(C)C=C(O)CC=O	26.2	26.9	<1
CP(C)CC(=O)C=CO	CP(C)C=C(O)CC=O	47.4	40.9	<1
CP(C)CC(O)=CC=O	CP(C)C=C(O)CC=O	44.5	37.5	<1
CC(C)=C1NC(c2ccccc2)=CO1	CC(C)c1nc(-c2ccccc2)co1	-102.6	-99.5	>99